## Reaction enthalpies from bond strengths (calculated, isolated molecules, 298.15 K, bond dissociation enthalpies in kJ/mol, from a machine-learned potential, ±2 kJ/mol)

Fc1cncc(F)c1Cl + Cl → ClCl + Fc1cncc(F)c1
Broken: Cl-C in Fc1cncc(F)c1Cl 404.3, Cl-H in Cl 431.1
Formed: Cl-Cl in ClCl 242.0, C-H in Fc1cncc(F)c1 492.5
ΔH = 835.4 - 734.5 = 100.9 kJ/mol

Fc1cnn[nH]1 + Cl → Clc1cnn[nH]1 + F
Broken: C-F in Fc1cnn[nH]1 530.7, Cl-H in Cl 431.1
Formed: C-Cl in Clc1cnn[nH]1 419.9, F-H in F 570.3
ΔH = 961.8 - 990.2 = -28.4 kJ/mol

Fc1cnncn1 + C → CF + c1cnncn1
Broken: F-C in Fc1cnncn1 517.1, C-H in C 438.0
Formed: F-C in CF 461.5, C-H in c1cnncn1 440.6
ΔH = 955.1 - 902.1 = 53.0 kJ/mol

Fc1cnnnc1 + ClCl → Fc1cnnnc1Cl + Cl
Broken: C-H in Fc1cnnnc1 452.7, Cl-Cl in ClCl 242.0
Formed: C-Cl in Fc1cnnnc1Cl 376.2, H-Cl in Cl 431.1
ΔH = 694.7 - 807.3 = -112.6 kJ/mol